A relaxed molecule, calculated positions (Å). Atoms in no particular order

atom x y z
H1 0.889 2.508 0.727
O2 -3.209 0.887 -0.179
S3 -3.127 -0.565 0.099
P4 2.141 0.947 -0.639
H5 0.587 2.163 -2.044
H6 2.168 1.666 1.631
H7 1.678 1.109 -2.969
H8 -3.046 -1.773 2.164
C9 0.356 -2.651 -0.039
H10 -0.855 1.016 -0.318
C11 -0.993 -2.343 0.074
C12 -3.255 -0.742 1.886
C13 -1.396 -1.013 -0.011
C14 1.289 -1.638 -0.248
H15 -2.542 -0.059 2.344
C16 0.875 -0.311 -0.350
O17 3.496 0.369 -0.713
H18 2.592 2.980 0.521
H19 2.280 2.640 -2.314
H20 -1.724 -3.128 0.220
H21 2.344 -1.860 -0.344
C22 1.610 1.800 -2.132
C23 1.915 2.143 0.687
H24 0.681 -3.680 0.027
H25 -4.273 -0.474 2.155
C26 -0.481 0.002 -0.235

Bonds of each atom but hydrogen, with their lengths:
O2: S3 1.481
S3: O2 1.481, C12 1.800, C13 1.791
P4: C16 1.808, O17 1.475, C22 1.800, C23 1.800
C9: C11 1.388, C14 1.393, H24 1.081
C11: C9 1.388, C13 1.392, H20 1.083
C12: S3 1.800, H8 1.088, H15 1.088, H25 1.087
C13: S3 1.791, C11 1.392, C26 1.385
C14: C9 1.393, C16 1.394, H21 1.082
C16: P4 1.808, C14 1.394, C26 1.396
O17: P4 1.475
C22: P4 1.800, H5 1.089, H7 1.088, H19 1.090
C23: H1 1.090, P4 1.800, H6 1.088, H18 1.089
C26: H10 1.084, C13 1.385, C16 1.396

Double bonds: O2=S3, P4=O17
Aromatic bonds: C9:C11, C9:C14, C11:C13, C13:C26, C14:C16, C16:C26

SMILES: C[S@@](=O)c1cccc(P(C)(C)=O)c1

Atoms in the order of the SMILES: C12, S3, O2, C13, C11, C9, C14, C16, P4, C23, C22, O17, C26